Geometry, calculated (isolated molecules, Å, at the energy minimum)

42
C14H20FN5O2
H 1.3688 3.7192 -2.1275
C -0.4342 -0.6100 1.9027
C 0.3539 -0.4206 -3.1560
H 2.1584 0.9579 -4.4217
C 1.8941 1.4639 -3.4923
H -3.4056 -1.4844 6.6888
H -2.2193 -2.5388 6.0389
N 0.2901 0.0823 -0.3364
N 0.7711 -1.6293 -3.5719
H -1.0401 1.8529 -1.9178
C -1.2962 -0.3126 2.9521
C 0.1222 0.5014 1.0493
F 3.0608 2.0381 -2.9919
H 0.5716 -2.1795 0.8490
N -2.8950 -1.8140 5.8891
H 3.3785 0.1422 -1.9616
C 1.4303 0.4219 -2.4504
H -0.5237 1.3801 1.1622
H 0.1939 2.1405 -4.2839
C -1.7898 -1.3169 3.7823
H -1.8477 -3.4426 4.1447
C 0.5110 3.2019 -2.5590
O -3.2763 0.1732 4.8848
N 0.9775 2.5192 -3.7665
H -0.3236 -3.9808 2.2907
H 1.1095 0.7866 1.4242
H 2.3430 -0.8863 -1.2253
H 0.1320 -2.2116 -4.0800
C -1.4368 -2.6436 3.5431
C -0.5869 -2.9510 2.4863
H -0.2012 3.9649 -2.8663
N 2.5615 -0.4358 -2.1085
H -1.6082 0.7059 3.1426
H -0.3336 2.8230 -0.6185
C -0.0834 -1.9418 1.6750
C -0.1095 2.2649 -1.5302
O -0.7762 0.0041 -3.3551
H 1.7205 -1.9005 -3.3823
H 1.7139 1.5358 -0.6791
C -2.7093 -0.9028 4.8882
C 0.8465 1.1188 -1.2025
H -0.6126 -0.1960 -0.7095

Structure: NC(=O)c1cccc(CN[C@@H]2CCN[C@@H](F)[C@]2(N)C(N)=O)c1

42
C14H20FN5O2
H 0.0982 0.0086 3.6618
C -2.6878 -1.1349 -2.9865
N -2.3747 -2.2137 -2.2166
C 1.4036 1.2091 -1.2029
H 3.4865 0.7045 3.3163
H -0.1899 -0.8325 -1.7840
C 1.3856 -1.6565 2.2679
N 1.4168 0.1493 -0.2131
H 0.0554 3.3980 -2.1663
H -2.5864 -1.1759 0.0679
H 2.3275 2.0102 1.4895
C -0.4763 2.4719 -2.3478
C 0.8496 0.5004 1.0750
O -0.4177 -2.4205 0.1451
N -1.9304 -0.8615 0.7623
H 0.9850 -2.5410 2.7625
C 1.8349 1.1968 2.0248
H 1.6327 2.1998 -0.7857
H -1.5531 -2.2832 -1.6339
H -2.1134 3.4336 -3.3507
C -1.8694 0.1032 -2.7780
N 2.2034 -0.9238 3.1743
H 2.8666 -1.5394 3.6222
N -0.5395 -0.2750 2.9283
C 0.0669 1.2688 -1.9106
C 2.8762 0.2229 2.5549
H 3.5455 -0.0912 1.7472
C 0.2487 -0.7425 1.7805
H -2.1240 -0.0532 1.3252
H 0.0117 1.1730 0.8790
H -3.3537 1.3044 -3.7328
C -1.7003 2.4930 -3.0144
H -1.0766 -1.0471 3.3074
H 1.2929 1.6426 2.8604
H 2.3100 -0.3081 -0.1325
F 2.1480 -2.1220 1.1900
C -0.6349 0.0869 -2.1381
H 2.1850 0.9908 -1.9330
O -3.6248 -1.1533 -3.7668
C -2.3982 1.3133 -3.2291
H -2.8669 -3.0615 -2.4345
C -0.7127 -1.4442 0.8148

Structure: NC(=O)c1cccc(CN[C@@H]2CCN[C@H](F)[C@]2(N)C(N)=O)c1

31
C14H12N4O
H -1.6076 -0.0701 2.3475
H 2.1765 2.4331 3.6180
C -1.2705 0.2032 1.3476
N 0.3595 3.0704 -1.4334
C -0.1773 1.2300 1.4645
H 0.1872 3.3478 -2.3843
C 0.1747 2.0581 0.3690
C -0.8914 -1.1182 -0.7698
H 0.3446 0.8092 3.4747
H -1.4692 -1.6913 -4.5615
H -0.1507 -2.0381 2.3975
N 1.3275 3.6324 -0.7367
C -0.4830 -2.3721 -2.9384
H -2.0555 -1.0453 -3.0816
C 1.2319 2.9931 0.4475
C 1.6357 2.3524 2.6857
C -0.2248 -2.0924 1.3186
C -0.8003 -1.0346 0.6181
N -0.3733 2.1325 -0.8627
O 0.1887 -3.1862 -3.5437
H 2.7956 3.8632 1.6891
H 0.7026 -4.0232 1.2026
C 0.2582 -3.2104 0.6460
C 0.5692 1.4089 2.6019
C 1.9883 3.1494 1.6297
H -1.2975 -0.2722 -1.3086
N -1.3258 -1.5131 -3.5838
H -2.1187 0.6380 0.8175
C 0.1713 -3.2827 -0.7369
H 0.5467 -4.1348 -1.2844
C -0.4126 -2.2373 -1.4494

Structure: NC(=O)c1cccc(Cc2cccc3n[nH]nc23)c1

29
C9H11F3N4O2
C 0.2743 2.3893 -0.4093
C -2.0553 1.2145 0.3574
H 0.5961 -0.8804 1.9801
C 1.3384 -0.8268 1.1863
H 2.9027 0.2569 -0.5857
F 2.8346 -2.4859 -2.7439
C 0.2384 1.1733 0.3005
C -3.3313 0.5437 0.7877
N 2.5881 0.9623 0.0699
F 1.6516 -3.8873 -1.6101
H 2.3140 -1.0603 1.6111
H -3.9546 -1.0971 1.8142
H -0.9230 3.9335 -1.2592
H -3.0917 2.8399 -0.5439
F 0.6987 -2.2428 -2.6032
H -2.2196 -0.9192 1.6625
H 1.2228 2.8118 -0.6927
C 1.7976 -2.5983 -1.9334
H 0.0239 -1.6095 -0.3275
C -2.1271 2.4090 -0.3283
N -0.9041 0.5946 0.6685
N 1.4015 0.5330 0.6892
C -0.9228 2.9988 -0.7163
O -4.4226 1.0277 0.5490
C 0.9758 -1.8558 0.1381
H 3.2961 1.0809 0.7819
H 0.9317 -2.8523 0.5771
O 2.0184 -1.8265 -0.8607
N -3.1525 -0.6269 1.4407

Structure: NC(=O)c1cccc(N(N)CCOC(F)(F)F)n1

34
C15H16N2O
C 0.5382 -2.9153 -1.8699
H -2.6515 3.4490 0.1260
H 2.3012 0.2855 0.2752
C 0.4286 -1.7349 0.2446
H -1.3342 -3.2458 -2.8719
H -1.2927 2.5773 -1.7615
C 1.1233 -1.1186 1.4276
C 1.1651 -2.3752 -0.7528
H -2.0188 2.8987 2.4474
C -0.9554 -1.6393 0.0929
H -0.4276 1.9963 3.8859
C -1.5890 -2.1785 -1.0235
O 2.1099 1.2736 -1.7536
C -0.8431 -2.8190 -2.0085
C -0.3112 1.7315 1.8840
H 0.4455 -1.0939 2.2815
H 1.9818 -1.7334 1.7039
H 0.7109 0.0466 -3.3566
H -2.6639 -2.1067 -1.1182
C 1.6198 0.3089 1.1212
N -0.0342 1.3661 3.2063
H 0.9383 1.1921 3.3992
C -1.0293 2.3426 -0.7403
H 2.2042 0.6730 1.9706
C -1.4282 2.5269 1.6196
H -0.6890 0.0556 -2.3764
C -1.7864 2.8298 0.3165
C 0.0996 1.5663 -0.4811
N 0.1727 0.5032 -2.6398
C 0.9091 1.0952 -1.6545
H 1.1260 -3.4145 -2.6276
H 2.2407 -2.4482 -0.6512
H -1.5384 -1.1395 0.8564
C 0.4780 1.2445 0.8285

Structure: NC(=O)c1cccc(N)c1CCc1ccccc1